Calculated conformers of C=C[C@H](CN)C[C@@H](C=C)OC(C)=O (isolated molecules, atoms numbered as in the SMILES, hydrogens last, from a machine-learned potential, ±0.004 eV):

{"conformer": "1", "shape": "C1-C2-C3-C4 -122°; C2-C3-C4-N5 175°; C3-C4-N5-H20 -68°; C2-C3-C6-C7 -63°; C3-C6-C7-C8 180°", "energy_above_the_lowest_ev": 0.000}
{"conformer": "2", "shape": "C1-C2-C3-C4 -129°; C2-C3-C4-N5 -64°; C3-C4-N5-H20 -78°; C2-C3-C6-C7 -66°; C3-C6-C7-C8 178°", "energy_above_the_lowest_ev": 0.014}
{"conformer": "3", "shape": "C1-C2-C3-C4 -105°; C2-C3-C4-N5 64°; C3-C4-N5-H20 -178°; C2-C3-C6-C7 -79°; C3-C6-C7-C8 -66°", "energy_above_the_lowest_ev": 0.031}
{"conformer": "4", "shape": "C1-C2-C3-C4 25°; C2-C3-C4-N5 65°; C3-C4-N5-H20 179°; C2-C3-C6-C7 -62°; C3-C6-C7-C8 175°", "energy_above_the_lowest_ev": 0.042}
{"conformer": "5", "shape": "C1-C2-C3-C4 125°; C2-C3-C4-N5 62°; C3-C4-N5-H20 73°; C2-C3-C6-C7 -173°; C3-C6-C7-C8 60°", "energy_above_the_lowest_ev": 0.082}